Distorted molecules: computed positions (Å) and forces (eV/Å, ±0.009); atoms in the order of the SMILES, hydrogens last

FC(F)[C@H]1C=C(c2ccccc2)C1

Energy above the relaxed shape: 1.89 eV

23
positions, forces
F -0.86 -4.40 -0.19 -0.15 -1.46 -0.19
C -1.53 -3.31 0.10 0.13 3.64 1.17
F -2.91 -3.46 0.03 1.21 -0.53 -0.12
C -1.09 -2.17 -0.87 -3.27 -1.84 0.74
C -1.54 -0.81 -0.41 -1.64 1.36 -1.23
C -0.31 -0.28 -0.33 0.49 -3.38 -0.29
C 0.32 0.93 0.03 0.79 1.07 -0.15
C 1.79 0.99 0.07 -3.56 1.03 0.85
C 2.39 2.10 0.49 -3.29 5.29 0.09
C 1.56 3.45 0.69 -0.25 -7.20 -0.54
C 0.20 3.23 0.71 -1.05 1.49 -1.03
C -0.49 2.01 0.30 3.93 1.34 0.84
C 0.26 -1.68 -0.67 3.40 1.69 0.26
H -1.29 -2.96 1.17 -0.49 -0.87 -1.31
H -1.41 -2.52 -1.86 0.26 0.44 0.13
H -2.51 -0.30 -0.49 0.10 -0.46 0.45
H 2.31 0.12 -0.02 1.26 -2.10 -0.52
H 3.39 2.26 0.60 2.72 -0.19 0.21
H 2.02 4.32 1.00 0.91 1.79 0.46
H -0.39 4.16 0.84 0.02 -0.85 0.16
H -1.53 1.93 0.25 -1.28 0.07 0.02
H 0.96 -1.72 -1.50 -0.14 0.09 -0.62
H 0.85 -2.11 0.13 -0.11 -0.41 0.63

C#CBCC(N)=O

Energy above the relaxed shape: 2.89 eV

13
positions, forces
C 2.03 -1.59 -0.22 -10.54 8.36 -6.25
C 1.07 -0.84 -0.88 8.00 -6.03 4.43
B 0.03 -0.04 -1.58 -0.49 -0.62 5.80
C -1.03 0.55 -0.60 -3.16 -0.78 0.81
C -0.70 1.10 0.87 0.75 -10.62 -4.31
N -0.36 -0.01 1.73 -0.90 4.38 1.34
O -0.83 2.20 0.99 -0.42 7.80 3.14
H 2.75 -2.19 0.06 3.61 -2.96 1.51
H -0.01 0.01 -2.62 -0.17 0.45 -4.92
H -1.53 1.41 -1.06 -0.02 -0.14 -0.01
H -2.01 -0.24 -0.43 2.77 1.74 -0.63
H 0.04 0.39 2.59 -0.05 -0.99 -0.42
H 0.05 -0.80 1.32 0.61 -0.59 -0.51

CC(=O)Cc1cc(CO)n[nH]1

Energy above the relaxed shape: 0.79 eV

21
positions, forces
C -2.19 0.52 -3.15 0.00 -0.02 0.00
C -1.37 0.87 -1.94 -0.02 0.06 0.03
O -1.56 1.89 -1.32 -0.02 -0.04 -0.08
C -0.27 -0.11 -1.58 0.05 -0.24 -0.06
C 0.21 -0.07 -0.17 -0.65 2.08 0.18
C 0.80 -1.06 0.59 -0.34 0.73 -0.34
C 1.09 -0.44 1.82 -0.44 0.96 -0.46
C 1.74 -1.01 3.05 -0.04 0.15 0.09
O 1.78 -0.07 4.10 0.05 -0.12 0.02
N 0.71 0.83 1.82 -0.69 1.30 -0.49
N 0.13 1.14 0.57 5.93 -12.16 3.06
H -2.79 1.37 -3.46 0.00 0.01 0.00
H -1.55 0.19 -3.97 0.00 0.00 0.00
H -2.85 -0.32 -2.90 0.00 0.00 0.00
H 0.55 0.12 -2.27 -0.01 0.00 0.01
H -0.59 -1.12 -1.83 -0.01 0.01 -0.05
H 0.99 -2.08 0.29 -0.02 0.03 -0.07
H 2.76 -1.32 2.80 0.01 -0.01 -0.03
H 1.20 -1.89 3.37 -0.01 0.01 -0.03
H 1.42 0.75 3.76 -0.04 0.06 -0.05
H -0.27 1.90 0.37 -3.75 7.18 -1.72